Bond strengths of O=C(Cc1cccs1)ON=CS, computed (isolated molecules, 298.15 K, from a machine-learned potential, ±2 kJ/mol)

{"bond": "N-O", "radicals_formed": "[O]C(=O)Cc1cccs1 + [N]=CS", "bond_dissociation_enthalpy_kj_per_mol": 217.8}
{"bond": "C-O", "radicals_formed": "O=[C]Cc1cccs1 + [O]N=CS", "bond_dissociation_enthalpy_kj_per_mol": 315.2}
{"bond": "C-C", "radicals_formed": "O=[C]ON=CS + [CH2]c1cccs1", "bond_dissociation_enthalpy_kj_per_mol": 319.4}
{"bond": "C-H", "radicals_formed": "O=C([CH]c1cccs1)ON=CS + [H]", "bond_dissociation_enthalpy_kj_per_mol": 338.6}
{"bond": "C-S", "radicals_formed": "[CH]=NOC(=O)Cc1cccs1 + [SH]", "bond_dissociation_enthalpy_kj_per_mol": 355.1}
{"bond": "S-H", "radicals_formed": "O=C(Cc1cccs1)ON=C[S] + [H]", "bond_dissociation_enthalpy_kj_per_mol": 368.1}
{"bond": "C-C", "radicals_formed": "[CH2]C(=O)ON=CS + [c]1cccs1", "bond_dissociation_enthalpy_kj_per_mol": 431.4}
{"bond": "C-H", "radicals_formed": "O=C(Cc1cccs1)ON=[C]S + [H]", "bond_dissociation_enthalpy_kj_per_mol": 441.4}
{"bond": "C-H", "radicals_formed": "O=C(Cc1c[c]cs1)ON=CS + [H]", "bond_dissociation_enthalpy_kj_per_mol": 483.9}
{"bond": "C-H", "radicals_formed": "O=C(Cc1[c]ccs1)ON=CS + [H]", "bond_dissociation_enthalpy_kj_per_mol": 484.0}
{"bond": "C-H", "radicals_formed": "O=C(Cc1cc[c]s1)ON=CS + [H]", "bond_dissociation_enthalpy_kj_per_mol": 493.1}